**Calculated bond lengths and angles (isolated molecules, atoms numbered as in the SMILES, hydrogens last)**

CP(C)N(O)c1cnno1

bond	length (Å)
C1-P2	1.828
P2-C3	1.821
P2-N4	1.736
N4-O5	1.425
N4-C6	1.378
C6:C7	1.368
C7:N8	1.368
N8:N9	1.247
N9:O10	1.475
O10:C6	1.321

angle	value (degrees)
C1-P2-C3	100.0
C1-P2-N4	101.4
C3-P2-N4	98.5
P2-N4-O5	115.8
P2-N4-C6	118.1
O5-N4-C6	111.9
N4-C6-C7	132.1
N4-C6-O10	118.0
C7-C6-O10	109.7
C6-C7-N8	106.0
C7-N8-N9	112.2
N8-N9-O10	107.0
N9-O10-C6	105.2

CP(C)N(c1ccc(/C=C/c2cccnc2)cc1)c1cccnc1

bond	length (Å)
C1-P2	1.831
P2-C3	1.830
P2-N4	1.725
N4-C5	1.427
C5:C6	1.396
C6:C7	1.386
C7:C8	1.401
C8-C9	1.463
C9=C10	1.343
C10-C11	1.461
C11:C12	1.398
C12:C13	1.384
C13:C14	1.392
C14:N15	1.334
N15:C16	1.333
C8:C17	1.398
C17:C18	1.389
N4-C19	1.409
C19:C20	1.399
C20:C21	1.385
C21:C22	1.389
C22:N23	1.333
N23:C24	1.333
C18:C5	1.391
C24:C19	1.404
C16:C11	1.399

angle	value (degrees)
C1-P2-C3	98.2
C1-P2-N4	102.4
C3-P2-N4	102.3
P2-N4-C5	120.5
P2-N4-C19	121.8
C5-N4-C19	117.6
N4-C5-C6	120.4
N4-C5-C18	120.5
C6-C5-C18	119.1
C5-C6-C7	120.6
C6-C7-C8	120.9
C7-C8-C9	123.3
C7-C8-C17	118.0
C9-C8-C17	118.7

CP(C)N(c1ccc(/C=C\c2cccnc2)cc1)c1cccnc1

bond	length (Å)
C1-P2	1.831
P2-C3	1.831
P2-N4	1.724
N4-C5	1.427
C5:C6	1.393
C6:C7	1.390
C7:C8	1.397
C8-C9	1.474
C9=C10	1.342
C10-C11	1.472
C11:C12	1.396
C12:C13	1.385
C13:C14	1.391
C14:N15	1.335
N15:C16	1.334
C8:C17	1.398
C17:C18	1.387
N4-C19	1.408
C19:C20	1.398
C20:C21	1.385
C21:C22	1.389
C22:N23	1.333
N23:C24	1.333
C18:C5	1.394
C24:C19	1.404
C16:C11	1.397

angle	value (degrees)
C1-P2-C3	98.2
C1-P2-N4	102.1
C3-P2-N4	102.4
P2-N4-C5	121.0
P2-N4-C19	121.8
C5-N4-C19	117.2
N4-C5-C6	120.0
N4-C5-C18	120.6
C6-C5-C18	119.3
C5-C6-C7	120.2
C6-C7-C8	120.8
C7-C8-C9	120.1
C7-C8-C17	118.5
C9-C8-C17	121.4

CP(C)N(c1cn[nH]c1)c1cc(NO)cnn1

bond	length (Å)
C1-P2	1.834
P2-C3	1.832
P2-N4	1.755
N4-C5	1.410
C5:C6	1.411
C6:N7	1.328
N7:N8	1.344
N8:C9	1.350
N4-C10	1.387
C10:C11	1.406
C11:C12	1.370
C12-N13	1.398
N13-O14	1.416
C12:C15	1.408
C15:N16	1.318
N16:N17	1.335
C9:C5	1.381
N17:C10	1.333

angle	value (degrees)
C1-P2-C3	98.1
C1-P2-N4	101.1
C3-P2-N4	98.6
P2-N4-C5	123.1
P2-N4-C10	117.4
C5-N4-C10	118.1
N4-C5-C6	127.9
N4-C5-C9	127.5
C6-C5-C9	104.6
C5-C6-N7	111.6
C6-N7-N8	104.3
N7-N8-C9	113.5
N8-C9-C5	106.0
N4-C10-C11	121.5

CP(C)N(c1nnno1)C(C1CCC1)([N+](=O)[O-])[N+](=O)[O-]

bond	length (Å)
C1-P2	1.822
P2-C3	1.823
P2-N4	1.789
N4-C5	1.364
C5:N6	1.307
N6:N7	1.369
N7:N8	1.245
N8:O9	1.442
N4-C10	1.424
C10-C11	1.525
C11-C12	1.545
C12-C13	1.546
C13-C14	1.546
C10-N15	1.550
N15=O16	1.212
N15-O17	1.217
C10-N18	1.533
N18=O19	1.210
N18-O20	1.218
O9:C5	1.324
C14-C11	1.543

angle	value (degrees)
C1-P2-C3	101.1
C1-P2-N4	101.7
C3-P2-N4	100.5
P2-N4-C5	121.8
P2-N4-C10	118.0
C5-N4-C10	115.8
N4-C5-N6	127.6
N4-C5-O9	119.2
N6-C5-O9	113.2
C5-N6-N7	103.8
N6-N7-N8	113.0
N7-N8-O9	106.6
N8-O9-C5	103.3
N4-C10-C11	116.1

CP(C)N1CC(O)(O)CS[C@H]2Nc3c(ccc(Br)c3Cl)[C@@H]21

bond	length (Å)
C1-P2	1.834
P2-C3	1.830
P2-N4	1.709
N4-C5	1.449
C5-C6	1.544
C6-O7	1.414
C6-O8	1.399
C6-C9	1.530
C9-S10	1.807
S10-C11	1.794
C11-N12	1.462
N12-C13	1.401
C13:C14	1.399
C14:C15	1.379
C15:C16	1.397
C16:C17	1.390
C17-Br18	1.881
C17:C19	1.399
C19-Cl20	1.721
C14-C21	1.517
C21-N4	1.442
C21-C11	1.533
C19:C13	1.386

angle	value (degrees)
C1-P2-C3	98.2
C1-P2-N4	105.6
C3-P2-N4	102.2
P2-N4-C5	116.4
P2-N4-C21	121.7
C5-N4-C21	119.0
N4-C5-C6	116.7
C5-C6-O7	102.8
C5-C6-O8	111.8
C5-C6-C9	117.3
O7-C6-O8	110.7
O7-C6-C9	107.9
O8-C6-C9	106.3
C6-C9-S10	117.9